**Computed bond lengths and angles (isolated molecules, atoms numbered as in the SMILES, hydrogens last)**

CC(=O)CNc1cccc(N(C)C)c1:

bond	length (Å)
C1-C2	1.503
C2=O3	1.211
C2-C4	1.514
C4-N5	1.431
N5-C6	1.389
C6:C7	1.396
C7:C8	1.391
C8:C9	1.384
C9:C10	1.408
C10-N11	1.391
N11-C12	1.447
N11-C13	1.448
C10:C14	1.398
C14:C6	1.399

angle	value (degrees)
C1-C2-O3	122.6
C1-C2-C4	116.2
O3-C2-C4	121.2
C2-C4-N5	110.3
C4-N5-C6	120.4
N5-C6-C7	121.6
N5-C6-C14	118.6
C7-C6-C14	119.8
C6-C7-C8	118.7
C7-C8-C9	122.0
C8-C9-C10	119.8
C9-C10-N11	121.0
C9-C10-C14	118.2
N11-C10-C14	120.8

CC(=O)CNc1cccc(NC(C)=O)c1:

bond	length (Å)
C1-C2	1.503
C2=O3	1.211
C2-C4	1.513
C4-N5	1.432
N5-C6	1.382
C6:C7	1.401
C7:C8	1.384
C8:C9	1.389
C9:C10	1.394
C10-N11	1.408
N11-C12	1.368
C12-C13	1.511
C12=O14	1.217
C10:C15	1.393
C15:C6	1.399

angle	value (degrees)
C1-C2-O3	122.7
C1-C2-C4	116.2
O3-C2-C4	121.2
C2-C4-N5	110.2
C4-N5-C6	121.0
N5-C6-C7	119.6
N5-C6-C15	120.6
C7-C6-C15	119.8
C6-C7-C8	119.7
C7-C8-C9	121.0
C8-C9-C10	119.2
C9-C10-N11	117.0
C9-C10-C15	120.7
N11-C10-C15	122.3